Computed geometry and vibrations (gas phase, Å, at the energy minimum)

**CCOC(=O)[C@H](O)C#N, C5H7NO3**

16
CCOC(=O)[C@H](O)C#N
C 1.88 -1.31 -0.30
C 1.47 -0.50 0.91
O 0.53 0.53 0.53
C -0.73 0.16 0.43
O -1.19 -0.92 0.70
C -1.62 1.29 -0.09
O -2.96 0.95 0.06
C -1.27 1.53 -1.51
N -0.99 1.71 -2.62
H 2.63 -2.04 -0.00
H 1.02 -1.85 -0.70
H 2.29 -0.67 -1.07
H 1.01 -1.11 1.68
H 2.31 0.05 1.33
H -1.40 2.20 0.46
H -2.99 -0.00 0.20

Vibrational wavenumbers, cm⁻¹: 47, 61, 96, 150, 198, 235, 261, 351, 366, 407, 430, 482, 595, 666, 775, 828, 886, 918, 984, 1049, 1129, 1142, 1206, 1243, 1315, 1342, 1350, 1407, 1430, 1452, 1497, 1505, 1516, 1801, 2291, 3055, 3083, 3096, 3136, 3139, 3164, 3730
Zero-point energy: 322 kJ/mol
Entropy at 298.15 K (vibrations below 60 cm^-1 counted as 60): 406.7 J/(mol K)
Rotational constants (GHz): 2.528, 1.154, 0.911

**O=C(O)[C@H]1CCC[C@H](CO)O1, C7H12O4**

23
O=C(O)[C@H]1CCC[C@H](CO)O1
O 2.34 1.92 -0.04
C 1.96 0.86 0.37
O 2.68 -0.27 0.26
C 0.66 0.64 1.13
C -0.36 1.73 0.84
C -0.96 1.56 -0.56
C -1.46 0.13 -0.74
C -0.35 -0.85 -0.42
C -0.78 -2.30 -0.47
O 0.30 -3.17 -0.20
O 0.13 -0.65 0.91
H 3.50 -0.03 -0.20
H 0.94 0.66 2.19
H -1.15 1.64 1.59
H 0.11 2.70 0.95
H -1.76 2.27 -0.71
H -0.19 1.77 -1.30
H -1.80 -0.03 -1.76
H -2.30 -0.06 -0.07
H 0.49 -0.71 -1.12
H -1.14 -2.54 -1.47
H -1.60 -2.45 0.24
H 0.75 -2.81 0.58

Vibrational wavenumbers, cm⁻¹: 41, 76, 111, 140, 212, 230, 297, 344, 366, 411, 441, 458, 500, 534, 569, 589, 660, 740, 817, 848, 875, 892, 953, 970, 990, 1074, 1082, 1105, 1124, 1138, 1162, 1180, 1205, 1234, 1256, 1292, 1309, 1328, 1357, 1370, 1381, 1389, 1401, 1410, 1412, 1454, 1477, 1487, 1506, 1508, 1810, 2992, 3014, 3035, 3042, 3053, 3063, 3086, 3098, 3104, 3121, 3767, 3809
Zero-point energy: 513 kJ/mol
Entropy at 298.15 K (vibrations below 60 cm^-1 counted as 60): 420.7 J/(mol K)
Rotational constants (GHz): 1.515, 0.972, 0.689

**O=C(O)[C@H]1CCC[C@@H](CO)O1, C7H12O4**

23
O=C(O)[C@H]1CCC[C@@H](CO)O1
O 3.41 -0.10 1.39
C 2.23 0.02 1.51
O 1.62 0.01 2.70
C 1.31 0.16 0.31
C 1.37 -1.09 -0.56
C 0.39 -0.97 -1.71
C -1.01 -0.64 -1.18
C -0.95 0.59 -0.29
C -2.27 0.91 0.37
O -2.22 2.12 1.09
O -0.01 0.39 0.77
H 0.67 0.11 2.54
H 1.65 1.03 -0.27
H 1.12 -1.95 0.06
H 2.39 -1.22 -0.91
H 0.37 -1.89 -2.29
H 0.71 -0.17 -2.38
H -1.39 -1.48 -0.59
H -1.70 -0.46 -2.00
H -0.62 1.46 -0.88
H -3.03 1.04 -0.40
H -2.56 0.08 1.01
H -1.48 2.06 1.70

Vibrational wavenumbers, cm⁻¹: 47, 96, 118, 126, 174, 229, 279, 320, 360, 379, 396, 474, 485, 525, 582, 633, 666, 732, 839, 868, 885, 907, 956, 977, 983, 1067, 1081, 1120, 1131, 1139, 1151, 1193, 1228, 1235, 1252, 1290, 1311, 1323, 1342, 1373, 1381, 1391, 1401, 1411, 1417, 1449, 1481, 1489, 1503, 1506, 1850, 2998, 3018, 3019, 3032, 3038, 3045, 3090, 3097, 3110, 3118, 3715, 3837
Zero-point energy: 512 kJ/mol
Entropy at 298.15 K (vibrations below 60 cm^-1 counted as 60): 423.6 J/(mol K)
Rotational constants (GHz): 1.565, 0.821, 0.578